# Reaction thermochemistry (calculated, isolated molecules, 298.15 K, ±3 kJ/mol)

| reaction | type | reaction enthalpy (kJ/mol) | Gibbs energy of reaction (kJ/mol) |
| --- | --- | --- | --- |
| C=C(C)C(C)=NC + C -> C=CC(C)=NC + CC | exchange of groups with methane | 24 | 19 |
| C=C(C)CC(O)=NC + C -> C=C(C)C + CN=C(C)O | exchange of groups with methane | 7 | -3 |
| C=CC(Cc1ccc(N)cc1)=NC + ClCl -> C=CC(Cc1ccc(N)cc1)=NCCl + Cl | chlorination of a saturated carbon | -121 | -117 |
| C=CCC(=NC)C(=C)C + O -> C=C(C)C(CCCO)=NC | addition of water to the C=C bond | -36 | 13 |
| C=CCC(=NC)OC(C)=O + O -> CN=C(CCCO)OC(C)=O | addition of water to the C=C bond | -39 | 10 |
| C=CCC(C)=NC + C -> C=CCC=NC + CC | exchange of groups with methane | 22 | 21 |
| C=CCC(CCC#N)=NC + C=CC=C -> CN=C(CCC#N)CC1CC=CCC1 | Diels-Alder reaction with 1,3-butadiene | -161 | -97 |
| C=CCC(CSC)=NC + O -> CN=C(CSC)CC(C)O | addition of water to the C=C bond | -61 | -10 |
| C=CCC(N)=NC + Br -> CN=C(N)CCCBr | addition of hydrogen bromide to the C=C bond | -74 | -28 |
| C=CCCC(=NC)C(F)(F)F + ClCl -> C=CCCC(=NCCl)C(F)(F)F + Cl | chlorination of a saturated carbon | -112 | -107 |
| C=CCCC(=NC)c1ccc(N)cc1 + ClCl -> C=CCCC(=NC)c1ccc(N)c(Cl)c1 + Cl | chlorination of the aromatic ring | -129 | -125 |
| C=CCCC(C=O)=NC + CN -> C=CCCC(C=NC)=NC + O | imine formation with methylamine | -27 | -22 |